Calculated bonds broken and formed (gas phase, 298.15 K, bond dissociation enthalpies in kcal/mol, ±0.5 kcal/mol):

O=C(O)c1noc(O)n1 + Cl -> O=C(O)Cl + Oc1ncno1
Broken: C-C in O=C(O)c1noc(O)n1 105.3, Cl-H in Cl 103.0
Formed: C-Cl in O=C(O)Cl 84.1, C-H in Oc1ncno1 118.5
ΔH = 208.3 - 202.6 = 5.7 kcal/mol

C=CC1C=CC(S)C=C1 + C -> C=CC1C=CC(C)C=C1 + S
Broken: C-S in C=CC1C=CC(S)C=C1 51.6, C-H in C 104.7
Formed: C-C in C=CC1C=CC(C)C=C1 65.5, S-H in S 90.9
ΔH = 156.3 - 156.4 = -0.1 kcal/mol